## Geometry, calculated (isolated molecules, Å, at the energy minimum)

25
C10H12N2O
C 0.658 -1.688 0.713
C 0.495 0.892 -0.185
C 1.720 0.391 0.257
C -1.977 0.487 -0.574
H 2.594 1.030 0.241
H 0.815 2.336 -1.712
C 0.385 2.303 -0.707
H -2.568 0.675 0.327
H 2.748 -1.327 1.061
C 0.649 -3.082 1.171
C -0.607 0.034 -0.142
H -0.291 -3.623 1.130
N 1.721 -3.628 1.599
C -1.937 1.747 -1.429
H 2.342 -5.246 2.271
H 0.996 2.963 -0.089
O 1.478 -4.951 1.975
C -1.055 2.797 -0.767
H -2.461 -0.339 -1.093
H -2.947 2.126 -1.579
H -1.098 3.743 -1.307
C 1.817 -0.908 0.712
H -1.422 2.987 0.246
N -0.524 -1.229 0.298
H -1.532 1.510 -2.416
SMILES: O/N=C/c1ccc2c(n1)CCCC2